Enthalpies of isomers, computed (gas phase, 298.15 K)

C8H7NO (±0.009 eV):

isomer	enthalpy above the lowest of these (eV)
N#CC/C=C\c1ccco1	0.084
N#CC/C=C/c1ccco1	0.000

C9H14N2Si (±0.02 eV):

isomer	enthalpy above the lowest of these (eV)
CN(/C=C/c1ccncc1)C[SiH3]	2.122
C[Si](C)(C)c1ccc(CC#N)[nH]1	0.000

C14H8N8O2 (±0.015 eV):

isomer	enthalpy above the lowest of these (eV)
N#Cc1nnc(/N=N\c2cccc3nccnc23)c(OCC=O)n1	0.090
N#Cc1nnc(/N=N/c2cccc3nccnc23)c(OCC=O)n1	0.000

C5H6O4 (±0.018 eV):

isomer	enthalpy above the lowest of these (eV)
O=C(O)[C@H]1O[C@@H]1[C@@H]1CO1	2.146
COC(=O)C(=O)[C@H]1CO1	1.773
COC(=O)[C@H]1O[C@@H]1C=O	1.671
O=CC(=O)CC(=O)CO	1.025
COCC(=C=O)C(=O)O	0.866
O=C=C(CO)CC(=O)O	0.621
O=CCOC(=O)/C=C\O	0.578
O=C/C=C\[C@H](O)C(=O)O	0.495
O=CC(=O)CCC(=O)O	0.051
C=CC(=O)OCC(=O)O	0.040
O=C[C@H]1C[C@@H](O)OC1=O	0.013
CC(=O)OC(=O)CC=O	0.000

C5H8F2 (±0.007 eV):

isomer	enthalpy above the lowest of these (eV)
FC[C@H]1CC[C@H]1F	0.071
FC[C@H]1CC[C@@H]1F	0.000

C11H10N4S (±0.03 eV):

isomer	enthalpy above the lowest of these (eV)
Cc1ccc(C#N)c(NCc2nncs2)c1	0.501
c1nc2cc(CSc3cn[nH]c3)ccc2[nH]1	0.000

C16H25N3O3S (±0.014 eV):

isomer	enthalpy above the lowest of these (eV)
C[C@H]1[C@H](CC(=O)c2cnsn2)[C@H]2NCC[C@@H]2[C@@H]1O[C@@H](C)CCO	0.436
C[C@H]1[C@H](CC(=O)c2cnsn2)[C@H]2NCC[C@H]2[C@@H]1O[C@@H](C)CCO	0.146
C[C@H]1[C@H](CC(=O)c2cnsn2)[C@H]2NCC[C@H]2[C@@H]1O[C@H](C)CCO	0.019
C[C@H]1[C@H](CC(=O)c2cnsn2)[C@H]2NCC[C@H]2[C@H]1O[C@@H](C)CCO	0.000

C13H25N3O (±0.012 eV):

isomer	enthalpy above the lowest of these (eV)
CO[C@H]1C[C@H]2NC[C@H]3NCC[C@H]3[C@@]2(C(C)C)N1	0.098
CO[C@H]1C[C@H]2NC[C@@H]3NCC[C@H]3[C@@]2(C(C)C)N1	0.063
CO[C@H]1C[C@@H]2NC[C@H]3NCC[C@@H]3[C@]2(C(C)C)N1	0.019
CO[C@H]1C[C@H]2NC[C@@H]3NCC[C@@H]3[C@@]2(C(C)C)N1	0.000